Computed positions (Å), molecules relaxed and distorted. Atoms in the order of the SMILES, hydrogens last

# CS[C@H]1C(=O)N[C@@H]1CC#N

Relaxed:
atom x y z
C1 -1.202 -0.971 -2.265
S2 0.136 -1.888 -1.481
C3 0.838 -0.603 -0.461
C4 0.917 0.825 -1.052
O5 1.357 1.320 -2.050
N6 0.227 1.329 0.022
C7 -0.020 0.041 0.662
C8 0.529 -0.085 2.075
C9 -0.177 0.821 2.982
N10 -0.761 1.565 3.646
H11 -1.902 -0.577 -1.531
H12 -1.726 -1.682 -2.899
H13 -0.802 -0.167 -2.878
H14 1.804 -0.965 -0.110
H15 -0.156 2.244 0.194
H16 -1.065 -0.267 0.630
H17 0.413 -1.108 2.431
H18 1.590 0.167 2.086

4014 meV higher:
atom x y z
C1 -1.175 -0.937 -2.337
S2 0.123 -1.930 -1.536
C3 0.771 -0.540 -0.443
C4 1.035 0.963 -1.023
O5 1.390 1.325 -1.973
N6 0.167 1.420 0.034
C7 -0.042 0.012 0.691
C8 0.557 -0.083 2.067
C9 -0.335 0.836 2.941
N10 -0.736 1.441 3.771
H11 -1.910 -0.592 -1.469
H12 -1.792 -1.696 -2.912
H13 -0.881 -0.140 -2.860
H14 1.832 -0.919 -0.011
H15 -0.149 2.151 0.306
H16 -0.999 -0.270 0.655
H17 0.397 -1.194 2.425
H18 1.761 0.242 2.037

# O=C(Cc1ccc(Cl)cc1)OCC1CCC1

Relaxed:
atom x y z
O1 1.953 1.903 -1.223
C2 1.853 0.706 -1.151
C3 2.615 -0.165 -0.178
C4 1.703 -0.485 0.980
C5 1.546 0.425 2.023
C6 0.641 0.186 3.050
C7 -0.114 -0.980 3.025
Cl8 -1.252 -1.285 4.294
C9 0.028 -1.906 2.001
C10 0.938 -1.650 0.982
O11 1.006 -0.041 -1.876
C12 0.046 0.666 -2.687
C13 -1.288 0.730 -1.985
C14 -1.929 -0.569 -1.449
C15 -2.465 0.248 -0.252
C16 -1.388 1.313 -0.556
H17 2.928 -1.079 -0.678
H18 3.489 0.390 0.154
H19 2.126 1.338 2.026
H20 0.517 0.891 3.857
H21 -0.566 -2.807 2.002
H22 1.045 -2.361 0.174
H23 0.433 1.659 -2.906
H24 -0.028 0.089 -3.607
H25 -1.989 1.247 -2.646
H26 -1.158 -1.269 -1.128
H27 -2.647 -1.084 -2.085
H28 -3.465 0.628 -0.449
H29 -2.445 -0.219 0.730
H30 -0.481 1.115 0.014
H31 -1.648 2.363 -0.454

3759 meV higher:
atom x y z
O1 1.953 1.903 -1.223
C2 1.853 0.706 -1.151
C3 2.615 -0.165 -0.178
C4 1.931 -0.136 0.979
C5 1.546 0.425 2.023
C6 0.641 0.186 3.050
C7 -0.114 -0.980 3.025
Cl8 -1.252 -1.285 4.294
C9 0.028 -1.906 2.001
C10 0.938 -1.650 0.982
O11 1.006 -0.041 -1.876
C12 0.046 0.666 -2.687
C13 -1.288 0.730 -1.985
C14 -1.929 -0.569 -1.449
C15 -2.465 0.248 -0.252
C16 -1.388 1.313 -0.556
H17 2.928 -1.079 -0.678
H18 3.489 0.390 0.154
H19 2.126 1.338 2.026
H20 0.517 0.891 3.857
H21 -0.566 -2.807 2.002
H22 1.045 -2.361 0.174
H23 0.433 1.659 -2.906
H24 -0.028 0.089 -3.607
H25 -1.989 1.247 -2.646
H26 -1.158 -1.269 -1.128
H27 -2.647 -1.084 -2.085
H28 -3.465 0.628 -0.449
H29 -2.445 -0.219 0.730
H30 -0.481 1.115 0.014
H31 -1.648 2.363 -0.454

# C=C[C@H](OC(=O)CBr)[S@](C)=O

Relaxed:
atom x y z
C1 1.006 -0.922 1.692
C2 1.568 -0.501 0.560
C3 0.874 0.329 -0.458
O4 -0.474 0.630 -0.119
C5 -0.697 1.847 0.424
O6 0.148 2.674 0.618
C7 -2.158 2.031 0.730
Br8 -2.676 0.891 2.209
S9 0.790 -0.502 -2.105
C10 -0.124 -1.952 -1.579
O11 2.175 -0.937 -2.394
H12 1.569 -1.522 2.392
H13 -0.012 -0.668 1.950
H14 2.586 -0.761 0.304
H15 1.426 1.248 -0.657
H16 -2.774 1.745 -0.116
H17 -2.336 3.055 1.031
H18 -0.267 -2.556 -2.471
H19 0.461 -2.491 -0.839
H20 -1.084 -1.640 -1.173

907 meV higher:
atom x y z
C1 0.980 -0.902 1.729
C2 1.619 -0.472 0.577
C3 0.903 0.308 -0.456
O4 -0.487 0.605 -0.113
C5 -0.681 1.829 0.458
O6 0.192 2.670 0.627
C7 -2.101 1.992 0.688
Br8 -2.741 0.938 2.267
S9 0.789 -0.484 -2.062
C10 -0.081 -1.933 -1.632
O11 2.273 -0.980 -2.396
H12 1.549 -1.528 2.392
H13 -0.043 -0.661 1.952
H14 2.614 -0.793 0.254
H15 1.432 1.220 -0.685
H16 -2.786 1.744 -0.062
H17 -2.259 3.013 1.074
H18 -0.295 -2.561 -2.417
H19 0.435 -2.512 -0.820
H20 -1.099 -1.667 -1.168

# C#CC[C@H](C=C)S/C=C/c1ccc(OC)cc1

Relaxed:
atom x y z
C1 -0.584 5.372 2.742
C2 -0.784 4.209 2.495
C3 -1.041 2.795 2.228
C4 -0.485 1.879 3.318
C5 1.007 1.850 3.441
C6 1.869 2.402 2.588
S7 -1.118 0.174 3.108
C8 -0.378 -0.249 1.582
C9 -1.035 -0.951 0.646
C10 -0.459 -1.464 -0.597
C11 0.919 -1.449 -0.869
C12 1.415 -1.921 -2.067
C13 0.547 -2.437 -3.035
O14 1.137 -2.884 -4.175
C15 0.285 -3.428 -5.164
C16 -0.819 -2.473 -2.785
C17 -1.304 -1.988 -1.572
H18 -0.405 6.396 2.955
H19 -0.621 2.514 1.261
H20 -2.117 2.632 2.158
H21 -0.914 2.171 4.279
H22 1.380 1.294 4.292
H23 2.933 2.309 2.750
H24 1.549 2.976 1.729
H25 0.663 0.028 1.469
H26 -2.087 -1.163 0.805
H27 1.611 -1.074 -0.128
H28 2.475 -1.914 -2.275
H29 0.930 -3.723 -5.983
H30 -0.249 -4.302 -4.786
H31 -0.435 -2.687 -5.516
H32 -1.512 -2.872 -3.511
H33 -2.369 -2.019 -1.384

2266 meV higher:
atom x y z
C1 -0.677 5.367 2.699
C2 -0.762 4.160 2.505
C3 -1.079 2.843 2.213
C4 -0.511 1.871 3.317
C5 0.997 1.861 3.463
C6 1.831 2.371 2.561
S7 -1.026 0.174 3.030
C8 -0.438 -0.255 1.539
C9 -1.039 -0.961 0.631
C10 -0.478 -1.472 -0.670
C11 0.894 -1.453 -0.863
C12 1.426 -1.892 -2.117
C13 0.524 -2.446 -2.977
O14 1.139 -2.911 -4.181
C15 0.228 -3.391 -5.188
C16 -0.837 -2.462 -2.769
C17 -1.275 -1.965 -1.480
H18 -0.387 6.409 2.985
H19 -0.617 2.564 1.239
H20 -2.155 2.691 2.098
H21 -0.887 2.154 4.288
H22 1.326 1.353 4.284
H23 2.954 2.291 2.769
H24 1.567 3.043 1.683
H25 0.630 0.017 1.371
H26 -2.051 -1.180 0.714
H27 1.608 -1.056 -0.158
H28 2.469 -1.860 -2.289
H29 0.981 -3.705 -5.974
H30 -0.274 -4.353 -4.744
H31 -0.456 -2.736 -5.510
H32 -1.537 -2.842 -3.554
H33 -2.318 -2.011 -1.313

# Cc1ccc(CC(=O)OC(=O)CCC#N)cc1

5974 meV higher:
atom x y z
C1 3.016 -0.439 1.912
C2 2.243 -0.705 0.612
C3 1.238 -1.845 0.583
C4 0.385 -2.031 -0.353
C5 0.305 -1.010 -1.529
C6 -0.815 -1.342 -2.438
C7 -2.019 -0.481 -1.889
O8 -2.912 -1.107 -1.386
O9 -1.783 0.800 -1.794
C10 -2.221 1.615 -0.849
O11 -2.318 2.759 -0.860
C12 -2.092 0.820 0.575
C13 -1.873 1.895 1.752
C14 -0.423 2.094 1.664
N15 0.675 2.458 1.801
C16 1.165 -0.093 -1.450
C17 2.104 0.238 -0.309
H18 3.012 -1.299 2.634
H19 2.923 0.484 2.279
H20 4.127 -0.533 1.400
H21 1.293 -2.754 1.409
H22 -0.285 -2.964 -0.296
H23 -0.359 -0.735 -3.373
H24 -1.006 -2.148 -2.694
H25 -1.384 0.043 0.697
H26 -3.049 0.304 0.764
H27 -2.479 2.710 1.611
H28 -1.998 1.427 2.689
H29 1.100 0.642 -2.236
H30 2.558 1.178 -0.432

Relaxed:
atom x y z
C1 3.101 -0.485 1.824
C2 2.164 -0.733 0.678
C3 1.328 -1.847 0.647
C4 0.427 -2.038 -0.398
C5 0.351 -1.118 -1.439
C6 -0.738 -1.238 -2.482
C7 -1.943 -0.573 -1.880
O8 -2.894 -1.107 -1.392
O9 -1.788 0.800 -1.891
C10 -2.104 1.553 -0.782
O11 -2.286 2.723 -0.919
C12 -2.105 0.840 0.551
C13 -1.804 1.815 1.686
C14 -0.396 2.216 1.698
N15 0.727 2.490 1.704
C16 1.200 -0.012 -1.423
C17 2.093 0.176 -0.380
H18 3.036 -1.278 2.566
H19 2.861 0.462 2.306
H20 4.133 -0.426 1.478
H21 1.372 -2.569 1.452
H22 -0.231 -2.898 -0.391
H23 -0.455 -0.722 -3.398
H24 -0.985 -2.274 -2.696
H25 -1.387 0.020 0.544
H26 -3.091 0.401 0.691
H27 -2.421 2.706 1.592
H28 -2.026 1.343 2.643
H29 1.140 0.720 -2.219
H30 2.724 1.054 -0.367

# N#C[C@](O)(C=O)C[C@@H]1CO1

2953 meV higher:
atom x y z
N1 0.613 -2.874 0.471
C2 0.323 -1.979 0.826
C3 -0.082 -0.567 1.155
O4 0.066 -0.328 2.475
C5 -1.635 -0.420 0.793
O6 -2.427 -0.142 1.690
C7 0.623 0.387 0.347
C8 0.574 0.230 -1.200
C9 0.533 1.390 -2.173
O10 -0.556 0.544 -1.826
H11 -0.815 -0.149 2.865
H12 -1.944 -0.628 -0.136
H13 0.315 1.451 0.617
H14 1.708 0.432 0.569
H15 1.088 -0.788 -1.522
H16 0.650 2.330 -1.767
H17 0.979 1.163 -3.158

Relaxed:
atom x y z
N1 0.622 -2.985 0.496
C2 0.301 -1.920 0.811
C3 -0.120 -0.538 1.141
O4 0.082 -0.271 2.493
C5 -1.620 -0.436 0.816
O6 -2.392 -0.115 1.683
C7 0.685 0.463 0.295
C8 0.634 0.194 -1.178
C9 0.572 1.293 -2.138
O10 -0.602 0.540 -1.819
H11 -0.801 -0.146 2.875
H12 -1.930 -0.657 -0.211
H13 0.292 1.456 0.510
H14 1.715 0.419 0.652
H15 1.047 -0.751 -1.513
H16 0.569 2.311 -1.771
H17 0.947 1.145 -3.142